Bond lengths and angles of C/N=C(/COc1ccccc1)[C@@H]1CO1 (computed, isolated molecules, atoms numbered as in the SMILES, hydrogens last)

bond,length (Å)
C1-N2,1.456
N2=C3,1.270
C3-C4,1.514
C4-O5,1.417
O5-C6,1.365
C6:C7,1.396
C7:C8,1.385
C8:C9,1.394
C9:C10,1.387
C10:C11,1.396
C3-C12,1.497
C12-C13,1.466
C13-O14,1.429
C11:C6,1.392
O14-C12,1.424

angle,value (degrees)
C1-N2-C3,121.0
N2-C3-C4,116.9
N2-C3-C12,128.1
C4-C3-C12,115.0
C3-C4-O5,114.0
C4-O5-C6,117.4
O5-C6-C7,115.3
O5-C6-C11,124.5
C7-C6-C11,120.3
C6-C7-C8,119.9
C7-C8-C9,120.4
C8-C9-C10,119.2
C9-C10-C11,121.1
C10-C11-C6,119.0